Geometry of C[Si](C)(C)[C@H]1CC[C@H](CCl)C1=O, C9H17ClOSi, computed (isolated molecules, Å, at the energy minimum):

Rotational constants (GHz): 1.477, 0.343, 0.318

29
C[Si](C)(C)[C@H]1CC[C@H](CCl)C1=O C9H17ClOSi
C -1.2336 -0.2957 2.8442
Si -1.0375 0.6324 1.2359
C -2.3784 0.1341 0.0343
C -1.0620 2.4715 1.5156
C 0.6276 0.1318 0.4841
C 0.8834 -1.3856 0.4131
C 1.6590 -1.5988 -0.8943
C 1.0217 -0.5949 -1.8480
C 1.8157 -0.2028 -3.0675
Cl 2.0175 -1.5933 -4.1745
C 0.7563 0.6092 -0.9441
O 0.6861 1.7547 -1.3284
H -2.1750 -0.0346 3.3301
H -0.4253 -0.0562 3.5368
H -1.2300 -1.3748 2.6854
H -3.3641 0.3722 0.4363
H -2.3600 -0.9368 -0.1753
H -2.2701 0.6674 -0.9116
H -0.3019 2.7690 2.2395
H -0.8593 2.9962 0.5821
H -2.0315 2.7984 1.8946
H 1.4079 0.6420 1.0584
H 1.4189 -1.7563 1.2844
H -0.0611 -1.9337 0.3596
H 1.6131 -2.6212 -1.2614
H 2.7113 -1.3384 -0.7506
H 0.0392 -0.9697 -2.1597
H 2.8145 0.1296 -2.7958
H 1.3175 0.5842 -3.6234